**Calculated bonds broken and formed (isolated molecules, 298.15 K, bond dissociation enthalpies in kcal/mol, machine-learned potential, ±0.6 kcal/mol)**

CC(C)(C)CNc1cccc([N+](=O)[O-])c1 + N → NCNc1cccc([N+](=O)[O-])c1 + CC(C)C: ΔH 8.7 kcal/mol
  broken: C-C in CC(C)(C)CNc1cccc([N+](=O)[O-])c1 78.7, N-H in N 107.2
  formed: C-N in NCNc1cccc([N+](=O)[O-])c1 80.4, C-H in CC(C)C 96.8